**Acidities, computed (gas phase, 298.15 K, ±0.5 kcal/mol)**

**C#CCC(C=CC(C)=O)OC=C**

ion formed: atom; deprotonation enthalpy (kcal/mol)
- C#CCC(C=CC([CH2-])=O)OC=C: C; 355.7
- [C-]#CCC(C=CC(C)=O)OC=C: C; 367.9

**COC(=O)c1cccc2ccc(C(=O)O)cc12**

- COC(=O)c1cccc2ccc(C(=O)[O-])cc12: O; 337.0

**NCCC(=O)COS(=O)(=O)O**

- NCCC(=O)COS(=O)(=O)[O-]: O; 309.8

**CC(=NO)S(C)=O**

- CC(=N[O-])S(C)=O: O; 346.0
- [CH2-]S(=O)C(C)=NO: C; 359.8